**Geometry of OC[C@H]1CCc2cncnc2N1, C8H11N3O, computed (gas phase, Å, at the energy minimum)**

23
OC[C@H]1CCc2cncnc2N1
H -0.001 -3.501 2.479
H 0.193 -1.241 3.208
O -0.412 -2.801 1.972
C -0.085 1.765 0.342
C -0.253 -0.566 1.228
C -0.104 1.163 -1.036
H -1.101 2.044 0.637
C -0.198 0.029 -3.448
N -0.123 1.356 -3.429
C 0.310 -1.595 2.181
H 1.373 -1.736 1.968
C -0.077 1.897 -2.201
H -1.314 -0.426 1.475
H -0.339 -2.029 -0.294
H 1.535 0.605 1.166
H -0.253 -0.437 -4.424
H 0.360 1.147 2.368
N -0.108 -1.064 -0.124
H -0.017 2.979 -2.156
N -0.210 -0.803 -2.409
C 0.470 0.766 1.352
H 0.506 2.681 0.342
C -0.152 -0.235 -1.200

Rotational constants (GHz): 2.097, 0.631, 0.498